Bond lengths and angles (computed, isolated molecules, atoms numbered as in the SMILES, hydrogens last)

**OCc1cc(O)c(CO)o1**

{"bond": "O1-C2", "length_angstrom": 1.421}
{"bond": "C2-C3", "length_angstrom": 1.483}
{"bond": "C3:C4", "length_angstrom": 1.356}
{"bond": "C4:C5", "length_angstrom": 1.429}
{"bond": "C5-O6", "length_angstrom": 1.355}
{"bond": "C5:C7", "length_angstrom": 1.359}
{"bond": "C7-C8", "length_angstrom": 1.486}
{"bond": "C8-O9", "length_angstrom": 1.428}
{"bond": "C7:O10", "length_angstrom": 1.371}
{"bond": "O10:C3", "length_angstrom": 1.365}
{"bond": "O1-H11", "length_angstrom": 0.959}
{"bond": "C2-H12", "length_angstrom": 1.087}
{"bond": "C2-H13", "length_angstrom": 1.093}
{"bond": "C4-H14", "length_angstrom": 1.075}
{"bond": "O6-H15", "length_angstrom": 0.965}
{"bond": "C8-H16", "length_angstrom": 1.089}
{"bond": "C8-H17", "length_angstrom": 1.092}
{"bond": "O9-H18", "length_angstrom": 0.960}

{"angle": "O1-C2-C3", "value_degrees": 113.0}
{"angle": "C2-C3-C4", "value_degrees": 133.5}
{"angle": "C2-C3-O10", "value_degrees": 115.8}
{"angle": "C4-C3-O10", "value_degrees": 110.6}
{"angle": "C3-C4-C5", "value_degrees": 105.9}
{"angle": "C4-C5-O6", "value_degrees": 124.6}
{"angle": "C4-C5-C7", "value_degrees": 107.1}
{"angle": "O6-C5-C7", "value_degrees": 128.4}
{"angle": "C5-C7-C8", "value_degrees": 130.8}
{"angle": "C5-C7-O10", "value_degrees": 109.5}
{"angle": "C8-C7-O10", "value_degrees": 119.6}
{"angle": "C7-C8-O9", "value_degrees": 109.8}
{"angle": "C7-O10-C3", "value_degrees": 106.9}

**OCc1cc(S)oc1-c1ccccc1**

{"bond": "O1-C2", "length_angstrom": 1.427}
{"bond": "C2-C3", "length_angstrom": 1.493}
{"bond": "C3:C4", "length_angstrom": 1.430}
{"bond": "C4:C5", "length_angstrom": 1.359}
{"bond": "C5-S6", "length_angstrom": 1.738}
{"bond": "C5:O7", "length_angstrom": 1.365}
{"bond": "O7:C8", "length_angstrom": 1.363}
{"bond": "C8-C9", "length_angstrom": 1.457}
{"bond": "C9:C10", "length_angstrom": 1.399}
{"bond": "C10:C11", "length_angstrom": 1.390}
{"bond": "C11:C12", "length_angstrom": 1.390}
{"bond": "C12:C13", "length_angstrom": 1.392}
{"bond": "C13:C14", "length_angstrom": 1.387}
{"bond": "C8:C3", "length_angstrom": 1.371}
{"bond": "C14:C9", "length_angstrom": 1.399}
{"bond": "O1-H15", "length_angstrom": 0.959}
{"bond": "C2-H16", "length_angstrom": 1.092}
{"bond": "C2-H17", "length_angstrom": 1.088}
{"bond": "C4-H18", "length_angstrom": 1.076}
{"bond": "S6-H19", "length_angstrom": 1.340}
{"bond": "C10-H20", "length_angstrom": 1.081}
{"bond": "C11-H21", "length_angstrom": 1.081}
{"bond": "C12-H22", "length_angstrom": 1.081}
{"bond": "C13-H23", "length_angstrom": 1.081}
{"bond": "C14-H24", "length_angstrom": 1.080}

{"angle": "O1-C2-C3", "value_degrees": 113.5}
{"angle": "C2-C3-C4", "value_degrees": 126.1}
{"angle": "C2-C3-C8", "value_degrees": 128.1}
{"angle": "C4-C3-C8", "value_degrees": 105.9}
{"angle": "C3-C4-C5", "value_degrees": 106.9}
{"angle": "C4-C5-S6", "value_degrees": 131.6}
{"angle": "C4-C5-O7", "value_degrees": 109.8}
{"angle": "S6-C5-O7", "value_degrees": 118.4}
{"angle": "C5-O7-C8", "value_degrees": 107.5}
{"angle": "O7-C8-C9", "value_degrees": 116.3}
{"angle": "O7-C8-C3", "value_degrees": 109.9}
{"angle": "C9-C8-C3", "value_degrees": 133.7}
{"angle": "C8-C9-C10", "value_degrees": 120.7}
{"angle": "C8-C9-C14", "value_degrees": 119.9}